**Conformers, calculated (isolated molecules, atoms numbered as in the SMILES, hydrogens last, machine-learned potential, ±0.4 kJ/mol)**

**COc1cccc(C(=O)CCc2ccccc2)c1**

conformer: shape | energy above the lowest (kJ/mol)
1: C1-O2-C3-C4 180°; C6-C7-C8-O9 -179°; C7-C8-C10-C11 178°; C8-C10-C11-C12 -180°; C10-C11-C12-C13 87° | 0.0
2: C1-O2-C3-C4 -179°; C6-C7-C8-O9 164°; C7-C8-C10-C11 108°; C8-C10-C11-C12 -68°; C10-C11-C12-C13 92° | 0.6
3: C1-O2-C3-C4 -179°; C6-C7-C8-O9 -175°; C7-C8-C10-C11 166°; C8-C10-C11-C12 -74°; C10-C11-C12-C13 101° | 0.7
4: C1-O2-C3-C4 -180°; C6-C7-C8-O9 0°; C7-C8-C10-C11 180°; C8-C10-C11-C12 180°; C10-C11-C12-C13 89° | 3.6
5: C1-O2-C3-C4 179°; C6-C7-C8-O9 -179°; C7-C8-C10-C11 81°; C8-C10-C11-C12 180°; C10-C11-C12-C13 97° | 3.7

**C/C=N\CCO**

1: C2-N3-C4-C5 169°; N3-C4-C5-O6 56°; C4-C5-O6-H15 -50°; hydrogen bond O6-H···N3 2.27 Å | 0.0
2: C2-N3-C4-C5 -172°; N3-C4-C5-O6 -56°; C4-C5-O6-H15 50°; hydrogen bond O6-H···N3 2.26 Å | 0.1
3: C2-N3-C4-C5 -124°; N3-C4-C5-O6 62°; C4-C5-O6-H15 -64° | 3.9
4: C2-N3-C4-C5 -180°; N3-C4-C5-O6 -180°; C4-C5-O6-H15 180° | 11.0
5: C2-N3-C4-C5 176°; N3-C4-C5-O6 -179°; C4-C5-O6-H15 -70° | 12.5

**CC[C@@]1([C@@H](NO)[C@H]2C[C@@H]3CC[C@@H](C(N)=O)N[C@H]3N2)CCNCO1**

1: C1-C2-C3-C4 58°; C2-C3-C4-N5 43°; C3-C4-N5-O6 67°; C4-N5-O6-H31 48°; C3-C4-C7-C8 156°; C2 on C3 axial; C4 on C3 equatorial; C8 on C9 equatorial; C13 on C12 equatorial; N18 on C17 equatorial; hydrogen bond O6-H···N18 1.87 Å | 0.0
2: C1-C2-C3-C4 -51°; C2-C3-C4-N5 -178°; C3-C4-N5-O6 -81°; C4-N5-O6-H31 -127°; C3-C4-C7-C8 168°; C2 on C3 axial; C4 on C3 equatorial; C8 on C9 equatorial; C13 on C12 equatorial; N18 on C17 equatorial | 6.5
3: C1-C2-C3-C4 177°; C2-C3-C4-N5 -63°; C3-C4-N5-O6 -78°; C4-N5-O6-H31 54°; C3-C4-C7-C8 164°; hydrogen bond O6-H···O23 1.92 Å | 13.6
4: C1-C2-C3-C4 65°; C2-C3-C4-N5 52°; C3-C4-N5-O6 -99°; C4-N5-O6-H31 127°; C3-C4-C7-C8 59°; hydrogen bond N5-H···N18 2.16 Å | 14.5
5: C1-C2-C3-C4 -169°; C2-C3-C4-N5 91°; C3-C4-N5-O6 -51°; C4-N5-O6-H31 -125°; C3-C4-C7-C8 176° | 15.3

**CC[C@@]1([C@@H](NO)[C@H]2C[C@@H]3CC[C@H](C(N)=O)N[C@H]3N2)CCNCO1**

1: C1-C2-C3-C4 -54°; C2-C3-C4-N5 82°; C3-C4-N5-O6 -147°; C4-N5-O6-H31 130°; C3-C4-C7-C8 85°; C2 on C3 axial; C4 on C3 equatorial; C8 on C9 equatorial; C13 on C12 axial; N18 on C17 equatorial; hydrogen bond N18-H···O6 2.19 Å | 0.0
2: C1-C2-C3-C4 -91°; C2-C3-C4-N5 58°; C3-C4-N5-O6 -178°; C4-N5-O6-H31 126°; C3-C4-C7-C8 138°; C2 on C3 axial; C4 on C3 equatorial; C8 on C9 equatorial; C13 on C12 axial; N18 on C17 equatorial; hydrogen bond N18-H···O6 2.22 Å | 1.3
3: C1-C2-C3-C4 70°; C2-C3-C4-N5 67°; C3-C4-N5-O6 89°; C4-N5-O6-H31 61°; C3-C4-C7-C8 79°; hydrogen bond O6-H···N18 1.96 Å; hydrogen bond N16-H···O15 2.14 Å | 10.9
4: C1-C2-C3-C4 165°; C2-C3-C4-N5 -69°; C3-C4-N5-O6 -91°; C4-N5-O6-H31 79°; C3-C4-C7-C8 63°; C2 on C3 axial; C4 on C3 equatorial; C8 on C9 equatorial; C13 on C12 axial; N18 on C17 equatorial; hydrogen bond N5-H···N18 2.16 Å; hydrogen bond O6-H···O23 2.01 Å | 15.1
5: C1-C2-C3-C4 178°; C2-C3-C4-N5 -59°; C3-C4-N5-O6 -83°; C4-N5-O6-H31 77°; C3-C4-C7-C8 165°; hydrogen bond O6-H···O23 2.07 Å; hydrogen bond N16-H···O15 2.16 Å | 22.3

**O=C1N[C@@H](CO)[C@@H]1C(F)(F)F**

1: N3-C4-C5-O6 55°; C4-C5-O6-H16 -59°; C4-C7-C8-F9 -173° | 0.0
2: N3-C4-C5-O6 -67°; C4-C5-O6-H16 179°; C4-C7-C8-F9 68° | 2.5
3: N3-C4-C5-O6 -64°; C4-C5-O6-H16 -79°; C4-C7-C8-F9 -51° | 4.5
4: N3-C4-C5-O6 56°; C4-C5-O6-H16 -178°; C4-C7-C8-F9 68° | 5.2

**O=C(NCc1ccccc1)OCBr**

1: O1-C2-N3-C4 10°; C2-N3-C4-C5 90°; N3-C4-C5-C6 105°; O1-C2-O11-C12 8°; C2-O11-C12-Br13 86° | 0.0
2: O1-C2-N3-C4 11°; C2-N3-C4-C5 87°; N3-C4-C5-C6 98°; O1-C2-O11-C12 9°; C2-O11-C12-Br13 87° | 0.1
3: O1-C2-N3-C4 -164°; C2-N3-C4-C5 72°; N3-C4-C5-C6 75°; O1-C2-O11-C12 9°; C2-O11-C12-Br13 88° | 8.2
4: O1-C2-N3-C4 -178°; C2-N3-C4-C5 175°; N3-C4-C5-C6 95°; O1-C2-O11-C12 8°; C2-O11-C12-Br13 87° | 9.0
5: O1-C2-N3-C4 11°; C2-N3-C4-C5 87°; N3-C4-C5-C6 -78°; O1-C2-O11-C12 1°; C2-O11-C12-Br13 -178° | 10.1